Molecules relaxed and distorted: calculated positions (Å); atoms in the order of the SMILES, hydrogens last

## N#CC[C@H]1CC[C@@H](CF)C1

Relaxed:
Positions:
N1 0.201 -2.590 -3.268
C2 0.349 -2.439 -2.131
C3 0.505 -2.207 -0.695
C4 -0.335 -1.027 -0.216
C5 -0.162 -0.725 1.269
C6 -0.807 0.653 1.417
C7 -0.500 1.388 0.088
C8 0.484 2.519 0.269
F9 1.658 2.034 0.844
C10 0.032 0.304 -0.872
H11 0.228 -3.119 -0.168
H12 1.560 -2.016 -0.491
H13 -1.389 -1.245 -0.412
H14 0.904 -0.662 1.498
H15 -0.607 -1.480 1.917
H16 -0.432 1.199 2.281
H17 -1.885 0.543 1.538
H18 -1.411 1.834 -0.313
H19 0.755 2.974 -0.683
H20 0.093 3.284 0.940
H21 1.121 0.374 -0.931
H22 -0.361 0.402 -1.882

9.475 eV higher:
Positions:
N1 0.278 -2.630 -3.483
C2 0.509 -2.385 -2.276
C3 0.259 -2.174 -0.887
C4 -0.256 -1.020 -0.158
C5 -0.088 -0.638 1.270
C6 -0.840 0.912 1.365
C7 -0.517 1.547 -0.061
C8 0.442 2.604 0.338
F9 1.798 2.007 0.905
C10 0.115 0.306 -0.798
H11 0.283 -3.036 -0.234
H12 1.466 -2.067 -0.389
H13 -1.448 -1.189 -0.385
H14 0.877 -0.670 1.570
H15 -0.534 -1.342 2.151
H16 -0.520 1.225 2.352
H17 -1.765 0.568 1.731
H18 -1.418 1.850 -0.087
H19 0.729 2.850 -0.672
H20 0.070 3.180 0.742
H21 1.090 0.238 -0.853
H22 -0.449 0.371 -1.846

## O=CCSCc1cccs1

Relaxed:
Positions:
O1 -3.007 0.327 -0.226
C2 -2.543 1.142 -0.990
C3 -1.150 1.685 -0.870
S4 -0.146 0.762 -2.060
C5 -0.131 -0.850 -1.220
C6 0.591 -0.837 0.086
C7 1.914 -0.571 0.321
C8 2.258 -0.653 1.696
C9 1.187 -0.976 2.482
S10 -0.235 -1.174 1.555
H11 -3.106 1.473 -1.879
H12 -0.756 1.561 0.137
H13 -1.104 2.728 -1.179
H14 -1.156 -1.197 -1.097
H15 0.361 -1.515 -1.930
H16 2.609 -0.318 -0.466
H17 3.250 -0.485 2.084
H18 1.161 -1.101 3.550

0.796 eV higher:
Positions:
O1 -2.894 0.278 -0.253
C2 -2.536 1.150 -0.978
C3 -1.187 1.715 -0.860
S4 -0.106 0.770 -2.114
C5 -0.043 -0.790 -1.276
C6 0.606 -0.796 0.051
C7 1.929 -0.634 0.314
C8 2.185 -0.668 1.716
C9 1.198 -0.971 2.482
S10 -0.244 -1.146 1.522
H11 -3.061 1.446 -1.817
H12 -0.775 1.564 0.139
H13 -1.127 2.756 -1.200
H14 -1.158 -1.260 -1.198
H15 0.409 -1.500 -1.905
H16 2.601 -0.394 -0.461
H17 3.159 -0.450 2.160
H18 1.150 -1.091 3.528

## COCCC=C=Cc1ccc(OC)cc1

Relaxed:
Positions:
C1 -2.498 -0.136 -1.213
O2 -2.670 0.591 -0.019
C3 -3.446 -0.120 0.921
C4 -3.320 0.565 2.262
C5 -1.935 0.471 2.853
C6 -0.975 -0.256 2.345
C7 -0.031 -0.962 1.764
C8 0.858 -0.457 0.709
C9 0.666 0.804 0.123
C10 1.510 1.256 -0.871
C11 2.571 0.459 -1.313
O12 3.342 0.996 -2.297
C13 4.424 0.214 -2.759
C14 2.774 -0.796 -0.750
C15 1.913 -1.240 0.254
H16 -3.460 -0.356 -1.686
H17 -1.973 -1.078 -1.022
H18 -1.898 0.475 -1.882
H19 -3.089 -1.154 0.992
H20 -4.494 -0.144 0.600
H21 -3.586 1.618 2.148
H22 -4.044 0.131 2.955
H23 -1.738 1.051 3.748
H24 0.116 -1.993 2.075
H25 -0.166 1.413 0.448
H26 1.368 2.224 -1.328
H27 5.133 0.004 -1.955
H28 4.913 0.801 -3.528
H29 4.076 -0.729 -3.187
H30 3.582 -1.432 -1.074
H31 2.076 -2.217 0.690

6.772 eV higher:
Positions:
C1 -2.544 -0.205 -1.161
O2 -2.560 0.653 -0.130
C3 -3.403 -0.096 0.910
C4 -3.401 0.524 2.382
C5 -1.886 0.483 2.880
C6 -0.979 -0.248 2.280
C7 0.011 -0.893 1.809
C8 0.840 -0.353 0.550
C9 0.697 0.840 0.216
C10 1.413 1.346 -0.706
C11 2.580 0.387 -1.459
O12 3.330 1.024 -2.338
C13 4.434 0.160 -2.691
C14 2.683 -0.764 -0.741
C15 1.782 -1.270 0.192
H16 -3.546 -0.345 -1.640
H17 -1.963 -1.068 -1.031
H18 -1.845 0.561 -1.764
H19 -3.029 -1.182 1.036
H20 -4.451 -0.142 0.653
H21 -3.500 1.645 2.089
H22 -3.912 0.083 2.981
H23 -1.708 1.000 3.791
H24 0.064 -1.972 2.239
H25 -0.108 1.405 0.391
H26 1.312 2.356 -1.236
H27 5.175 -0.058 -1.940
H28 4.878 0.837 -3.553
H29 4.125 -0.668 -3.227
H30 3.585 -1.357 -0.964
H31 2.145 -2.239 0.627